**Calculated bond dissociation enthalpy by substituent (gas phase, 298.15 K, from a machine-learned potential, ±0.4 kcal/mol)**

| substituent | molecule | product | bond dissociation enthalpy (kcal/mol) |
| --- | --- | --- | --- |
| H | CCS(C)(=O)=O | C[CH]S(C)(=O)=O + [H] | 100.5 |
| formyl | CS(=O)(=O)CCC=O | CS(=O)(=O)[CH]CC=O + [H] | 100.8 |
| 4-aminophenyl | CS(=O)(=O)CCc1ccc(N)cc1 | CS(=O)(=O)[CH]Cc1ccc(N)cc1 + [H] | 100.2 |
| benzyl | CS(=O)(=O)CCCc1ccccc1 | CS(=O)(=O)[CH]CCc1ccccc1 + [H] | 99.4 |
| methoxy | COCCS(C)(=O)=O | COC[CH]S(C)(=O)=O + [H] | 102.9 |
| allyl | C=CCCCS(C)(=O)=O | C=CCC[CH]S(C)(=O)=O + [H] | 100.4 |
| aminomethyl | CS(=O)(=O)CCCN | CS(=O)(=O)[CH]CCN + [H] | 100.0 |
| phenyl | CS(=O)(=O)CCc1ccccc1 | CS(=O)(=O)[CH]Cc1ccccc1 + [H] | 100.4 |
| bromo | CS(=O)(=O)CCBr | CS(=O)(=O)[CH]CBr + [H] | 98.1 |
| cyanomethyl | CS(=O)(=O)CCCC#N | CS(=O)(=O)[CH]CCC#N + [H] | 101.1 |
| carboxymethyl | CS(=O)(=O)CCCC(=O)O | CS(=O)(=O)[CH]CCC(=O)O + [H] | 100.6 |
| methoxymethyl | COCCCS(C)(=O)=O | COCC[CH]S(C)(=O)=O + [H] | 100.0 |
| chloromethyl | CS(=O)(=O)CCCCl | CS(=O)(=O)[CH]CCCl + [H] | 101.0 |